## Computed bond strengths (isolated molecules, 298.15 K, machine-learned potential, ±0.5 kcal/mol)

### N#CC=C=O

bond: radicals formed; bond dissociation enthalpy (kcal/mol)
C-H: N#C[C]=C=O + [H] (hydrogen atom); 100.6
C-C: [C]#N + [CH]=C=O; 122.3

### CSCNC1CCCC1

C-S: C[S] + [CH2]NC1CCCC1; 66.8
C-S: [CH3] (methyl radical) + [S]CNC1CCCC1; 73.1
C-N: [CH2]SC + [NH]C1CCCC1; 77.1
C-N: CSC[NH] + [CH]1CCCC1; 81.2
C-H: CS[CH]NC1CCCC1 + [H] (hydrogen atom); 89.0
C-H: CSCN[C]1CCCC1 + [H] (hydrogen atom); 90.3
C-H: [CH2]SCNC1CCCC1 + [H] (hydrogen atom); 93.1
N-H: CSC[N]C1CCCC1 + [H] (hydrogen atom); 95.0
C-H: CSCNC1C[CH]CC1 + [H] (hydrogen atom); 96.3
C-H: CSCNC1[CH]CCC1 + [H] (hydrogen atom); 97.3

### N#CN1CCOCC1

C-H: N#CN1[CH]COCC1 + [H] (hydrogen atom); 95.9
C-H: N#CN1C[CH]OCC1 + [H] (hydrogen atom); 97.6
C-N: [C]#N + C1COCC[N]1; 109.6